## Calculated reaction thermochemistry (isolated molecules, 298.15 K, ±3 kJ/mol)

| reaction | type | heat of reaction (kJ/mol) |
| --- | --- | --- |
| ONc1ccccc1O + O[N+](=O)[O-] -> O=[N+]([O-])c1cccc(O)c1NO + O | nitration of the aromatic ring with nitric acid | -121.3 |
| ONc1ccccc1O + ClCl -> ONc1c(O)cccc1Cl + Cl | chlorination of the aromatic ring | -122.9 |
| ONc1ccccc1O + ClCl -> ONc1ccc(Cl)cc1O + Cl | chlorination of the aromatic ring | -121.4 |
| ONc1ccccc1O + O[N+](=O)[O-] -> O=[N+]([O-])c1cccc(NO)c1O + O | nitration of the aromatic ring with nitric acid | -143.5 |
| ONc1cccs1 + O[N+](=O)[O-] -> O=[N+]([O-])c1ccsc1NO + O | nitration of the aromatic ring with nitric acid | -139.0 |
| ONc1cccs1 + ClCl -> ONc1cc(Cl)cs1 + Cl | chlorination of the aromatic ring | -116.4 |
| ONc1cccs1 + ClCl -> ONc1sccc1Cl + Cl | chlorination of the aromatic ring | -119.2 |
| ONc1cccs1 + O[N+](=O)[O-] -> O=[N+]([O-])c1ccc(NO)s1 + O | nitration of the aromatic ring with nitric acid | -117.8 |
| ONc1ccns1 + O[N+](=O)[O-] -> O=[N+]([O-])c1cnsc1NO + O | nitration of the aromatic ring with nitric acid | -129.4 |
| ONc1ccns1 + O[N+](=O)[O-] -> O=[N+]([O-])c1cc(NO)sn1 + O | nitration of the aromatic ring with nitric acid | -112.4 |
| ONc1ccns1 + ClCl -> ONc1cc(Cl)ns1 + Cl | chlorination of the aromatic ring | -123.2 |
| ONc1ccns1 + ClCl -> ONc1sncc1Cl + Cl | chlorination of the aromatic ring | -114.0 |
| ONc1cn[nH]c1S + ClCl -> ONc1c(Cl)n[nH]c1S + Cl | chlorination of the aromatic ring | -114.9 |
| ONc1cn[nH]c1S + O[N+](=O)[O-] -> O=[N+]([O-])c1n[nH]c(S)c1NO + O | nitration of the aromatic ring with nitric acid | -113.5 |
| ONc1cn[nH]n1 + ClCl -> ONc1n[nH]nc1Cl + Cl | chlorination of the aromatic ring | -107.2 |
| ONc1cn[nH]n1 + O[N+](=O)[O-] -> O=[N+]([O-])c1n[nH]nc1NO + O | nitration of the aromatic ring with nitric acid | -102.1 |
| ONc1cnccn1 + O[N+](=O)[O-] -> O=[N+]([O-])c1cnc(NO)cn1 + O | nitration of the aromatic ring with nitric acid | -114.9 |
| ONc1cnccn1 + ClCl -> ONc1nccnc1Cl + Cl | chlorination of the aromatic ring | -125.2 |
| ONc1cnccn1 + O[N+](=O)[O-] -> O=[N+]([O-])c1cncc(NO)n1 + O | nitration of the aromatic ring with nitric acid | -111.5 |
| ONc1cnccn1 + ClCl -> ONc1cncc(Cl)n1 + Cl | chlorination of the aromatic ring | -125.3 |
| ONc1cncnc1 + O[N+](=O)[O-] -> O=[N+]([O-])c1ncc(NO)cn1 + O | nitration of the aromatic ring with nitric acid | -104.2 |
| ONc1cncnc1 + ClCl -> ONc1cncnc1Cl + Cl | chlorination of the aromatic ring | -133.7 |
| ONc1cncnc1 + ClCl -> ONc1cnc(Cl)nc1 + Cl | chlorination of the aromatic ring | -122.5 |
| ONc1cncnc1 + O[N+](=O)[O-] -> O=[N+]([O-])c1ncncc1NO + O | nitration of the aromatic ring with nitric acid | -117.0 |
| ONc1cncnn1 + O[N+](=O)[O-] -> O=[N+]([O-])c1ncnnc1NO + O | nitration of the aromatic ring with nitric acid | -100.9 |
| ONc1cncnn1 + ClCl -> ONc1cnc(Cl)nn1 + Cl | chlorination of the aromatic ring | -116.1 |
| ONc1cncnn1 + O[N+](=O)[O-] -> O=[N+]([O-])c1ncc(NO)nn1 + O | nitration of the aromatic ring with nitric acid | -91.2 |
| ONc1cncnn1 + ClCl -> ONc1nncnc1Cl + Cl | chlorination of the aromatic ring | -124.3 |